Computed geometry (gas phase, Å, at the energy minimum):

**NS(=O)(=O)[C@H]1C[C@H](/C=N/O)[C@H](S(=O)(=O)[C@H]2SCNc3nc[nH]c32)S1, C10H15N5O5S4**

Rotational constants (GHz): 0.399, 0.105, 0.099

39
NS(=O)(=O)[C@H]1C[C@H](/C=N/O)[C@H](S(=O)(=O)[C@H]2SCNc3nc[nH]c32)S1 C10H15N5O5S4
C -1.867 2.403 -0.770
N 1.517 -0.459 -2.628
H -4.758 -0.112 -1.059
H -0.234 3.655 -0.230
S -0.551 0.561 0.643
H -0.562 -1.630 -0.189
O -1.625 0.392 1.575
H -3.767 0.451 0.318
H 1.502 0.222 -4.362
C -1.260 1.069 -0.956
C 2.614 -0.903 0.763
H 3.612 -1.148 0.400
S 2.893 -3.446 1.719
N -1.193 3.587 -0.522
S -2.476 -0.095 -1.608
C 1.709 -0.085 -1.426
C 1.560 -1.089 -0.328
N -3.343 4.111 -0.707
H 1.657 -2.083 -0.761
C 0.186 -1.071 0.373
C -2.127 4.563 -0.477
S 0.412 -1.826 2.007
C 2.218 -1.798 1.931
O 2.400 -3.982 0.489
H 2.608 0.131 1.108
H 1.958 0.947 -1.191
H 2.618 -1.450 2.881
N 2.221 -4.257 2.973
H 1.494 -4.894 2.681
C -3.184 2.767 -0.881
O 1.651 0.624 -3.502
C -3.949 0.547 -0.755
O 4.295 -3.352 1.979
H -1.878 5.589 -0.267
H -0.433 1.080 -1.667
N -4.227 1.902 -1.169
O 0.504 1.507 0.925
H 2.929 -4.685 3.550
H -5.120 2.257 -0.860

**NS(=O)(=O)[C@H]1C[C@@H](/C=N/O)[C@H](S(=O)(=O)[C@H]2SCNc3nc[nH]c32)S1, C10H15N5O5S4**

Rotational constants (GHz): 0.282, 0.146, 0.124

39
NS(=O)(=O)[C@H]1C[C@@H](/C=N/O)[C@H](S(=O)(=O)[C@H]2SCNc3nc[nH]c32)S1 C10H15N5O5S4
H -2.801 0.631 -0.854
C 0.636 -2.623 1.341
O -1.696 -0.777 1.868
C -0.630 -2.821 0.610
N -1.238 2.763 -2.431
H 1.372 -1.951 -1.438
C 2.089 -2.157 2.918
C -0.202 1.876 0.933
N 1.080 3.692 -0.708
H 3.236 -3.344 -0.489
C 1.912 -2.940 0.954
H -0.614 -0.751 -1.463
H 0.038 -1.672 3.141
H -2.332 1.794 1.081
O -2.906 -1.696 -0.097
N 0.769 -2.137 2.629
S -0.345 -3.578 -1.009
O -1.066 3.001 -3.798
C -0.833 -0.174 -0.563
H -0.273 1.682 2.002
H 1.715 3.019 -1.118
S 0.679 0.499 0.140
O -0.026 4.406 1.373
C -1.507 1.538 -2.218
S 0.799 3.364 0.858
O 2.056 3.030 1.444
N 2.815 -2.653 1.935
S -1.671 -1.334 0.537
H -1.584 0.848 -3.055
H 2.478 -1.799 3.855
H 1.623 -3.507 -2.265
H -0.950 3.953 -3.842
N 2.259 -3.483 -0.276
H 0.223 3.777 -1.246
H -1.319 -3.496 1.131
C 1.365 -3.040 -1.317
C -1.776 1.012 -0.840
C -1.601 2.014 0.307
H -1.775 3.033 -0.031

**NS(=O)(=O)[C@H]1C[C@H](/C=N/c2nnccc2C(=O)O)CN1, C10H13N5O4S**

Rotational constants (GHz): 0.761, 0.124, 0.112

33
NS(=O)(=O)[C@H]1C[C@H](/C=N/c2nnccc2C(=O)O)CN1 C10H13N5O4S
O 4.408 -0.052 -2.252
H 2.331 0.788 -0.530
O -3.567 4.254 0.865
H 3.600 -1.613 -0.193
N -2.288 -0.044 2.477
C -2.926 3.257 0.662
N -3.071 0.087 3.539
O -2.199 3.086 -0.434
H 4.867 -2.402 -3.010
H 2.005 -3.237 -1.240
C -2.202 0.935 1.580
S 3.300 -0.942 -2.406
C -3.749 2.256 2.775
H -1.757 2.205 -0.388
C -3.775 1.208 3.689
H -0.343 -0.783 1.396
C -0.452 -0.154 0.511
C -2.938 2.127 1.667
H 0.226 -1.904 -2.157
H -4.385 1.247 4.579
H -4.340 3.150 2.905
N -1.347 0.755 0.466
H -0.361 -2.435 -0.572
N 1.731 -2.415 -0.721
O 2.173 -0.604 -3.223
C 2.699 -1.363 -0.754
H 2.028 -0.200 0.898
H 3.423 -2.637 -3.830
C 1.941 -0.167 -0.187
C 0.474 -0.396 -0.626
N 3.859 -2.396 -2.951
C 0.420 -1.873 -1.085
H 0.215 0.262 -1.451

**NS(=O)(=O)[C@H]1C[C@@H](/C=N/c2nnccc2C(=O)O)CN1, C10H13N5O4S**

Rotational constants (GHz): 0.526, 0.258, 0.216

33
NS(=O)(=O)[C@H]1C[C@@H](/C=N/c2nnccc2C(=O)O)CN1 C10H13N5O4S
C 2.028 -1.815 -0.064
O 0.644 1.493 -1.452
O -0.728 3.131 -2.019
S 0.881 1.141 2.059
H 1.590 -2.305 2.678
C 1.854 -0.354 1.797
H -3.045 2.479 -2.557
N 1.781 2.249 1.264
H -1.429 -1.893 0.550
C -0.482 -1.648 0.069
C -3.994 0.549 -2.269
O -0.385 0.956 1.412
H -4.978 0.843 -2.607
H 3.164 -0.083 0.229
H 0.090 -1.382 2.615
C -0.562 1.968 -1.764
N -0.448 -0.880 -0.944
H 0.588 0.537 -1.216
O 0.935 1.468 3.450
H 0.645 -3.294 0.750
H 1.827 3.108 1.792
H 2.689 -0.255 2.494
C -1.665 -0.349 -1.402
N -2.713 -1.168 -1.454
H 2.843 -2.493 0.212
H 1.485 2.369 0.300
H 1.903 -1.831 -1.145
N 2.240 -0.445 0.403
C 0.764 -2.212 0.678
C 1.009 -1.608 2.078
C -2.934 1.451 -2.245
C -1.711 0.996 -1.802
N -3.886 -0.720 -1.889

**NS(=O)(=O)[C@H]1C[C@@H](/C=N\c2nnccc2C(=O)O)CN1, C10H13N5O4S**

Rotational constants (GHz): 0.736, 0.148, 0.137

33
NS(=O)(=O)[C@H]1C[C@@H](/C=N\c2nnccc2C(=O)O)CN1 C10H13N5O4S
H 0.994 -0.229 1.717
C 0.932 -3.102 -1.589
N 0.176 -0.851 -2.002
H 1.809 4.063 0.983
N -2.187 1.736 1.550
O -0.720 3.965 2.965
S 0.004 3.228 1.974
C -0.069 -2.442 -3.637
C 1.610 -4.166 -0.758
H -1.684 3.406 0.375
H -2.378 -0.321 1.919
C -0.789 0.162 0.492
C -0.585 1.567 -0.145
H 0.461 1.794 -0.335
O 0.920 2.191 2.351
C -1.225 2.536 0.843
N 0.827 4.293 1.031
H -0.419 -2.641 -4.639
H -1.103 1.608 -1.099
H -2.536 2.183 2.388
O 2.204 -3.771 0.361
O 1.622 -5.310 -1.127
C 0.507 -3.439 -2.855
C -1.592 0.418 1.779
H -1.365 -0.444 -0.201
N 1.153 -1.363 0.073
H 0.639 -4.450 -3.212
H 2.053 -2.804 0.481
N -0.213 -1.185 -3.229
H -0.932 0.396 2.651
C 0.518 -0.506 0.780
C 0.708 -1.770 -1.195
H 0.659 5.249 1.309

**NS(=O)(=O)[C@H]1C[C@H](C=O)[C@@H]2CCCCN[C@@H]2C1, C11H20N2O3S**

Rotational constants (GHz): 0.861, 0.266, 0.250

37
NS(=O)(=O)[C@H]1C[C@H](C=O)[C@@H]2CCCCN[C@@H]2C1 C11H20N2O3S
H -0.253 2.329 -2.650
H -1.941 0.393 -0.281
O -0.023 -0.052 4.244
C 1.947 -0.760 -0.837
H 1.765 -0.803 -1.921
H 0.093 -1.960 -2.308
C 1.185 -1.165 1.516
O 2.945 -0.230 -0.409
H -2.615 -0.568 -2.188
H -0.025 2.414 4.268
C 0.941 -1.481 0.044
C -0.957 0.385 -3.199
H 1.588 2.719 3.924
N 0.748 2.232 3.644
C -0.836 -1.747 -1.777
H 2.229 -1.331 1.772
H -1.501 0.786 -4.057
H -0.853 1.643 1.538
C 0.813 0.290 1.795
O 2.401 0.379 3.858
H 1.141 -2.547 -0.126
H -1.810 1.894 -1.941
C -0.809 1.512 -2.190
C -0.523 -1.226 -0.355
H -1.296 -0.000 1.987
H 1.531 0.948 1.301
S 1.029 0.609 3.532
H 0.033 0.095 -3.559
H -1.337 -2.711 -1.673
N -0.089 1.110 -0.985
C -0.619 0.591 1.367
C -1.684 -0.857 -2.685
H -1.136 -1.800 0.347
H -1.978 -1.459 -3.546
H 0.567 -1.820 2.134
C -0.868 0.244 -0.100
H 0.194 1.942 -0.484